## Computed conformers (isolated molecules, atoms numbered as in the SMILES, hydrogens last, ±0.4 kJ/mol)

### CCO[C@]1(C)OCCC[C@@H]1OC/C=C/F

conformer	shape	energy above the lowest (kJ/mol)
1	C1-C2-O3-C4 165°; C2-O3-C4-C5 57°; C9-C10-O11-C12 149°; C10-O11-C12-C13 -75°; O11-C12-C13-C14 119°	0.00
2	C1-C2-O3-C4 167°; C2-O3-C4-C5 58°; C9-C10-O11-C12 151°; C10-O11-C12-C13 180°; O11-C12-C13-C14 -116°	0.78
3	C1-C2-O3-C4 163°; C2-O3-C4-C5 61°; C9-C10-O11-C12 146°; C10-O11-C12-C13 -175°; O11-C12-C13-C14 -117°; O3 on C4 equatorial; C5 on C4 axial; O11 on C10 axial	3.38
4	C1-C2-O3-C4 170°; C2-O3-C4-C5 57°; C9-C10-O11-C12 128°; C10-O11-C12-C13 69°; O11-C12-C13-C14 -121°	6.62
5	C1-C2-O3-C4 107°; C2-O3-C4-C5 74°; C9-C10-O11-C12 145°; C10-O11-C12-C13 -177°; O11-C12-C13-C14 -117°; O3 on C4 equatorial; C5 on C4 axial; O11 on C10 axial	6.76

### CCO[C@]1(C)OCCC[C@@H]1OC/C=C\F

conformer	shape	energy above the lowest (kJ/mol)
1	C1-C2-O3-C4 167°; C2-O3-C4-C5 55°; C9-C10-O11-C12 88°; C10-O11-C12-C13 83°; O11-C12-C13-C14 127°; O3 on C4 axial; C5 on C4 equatorial; O11 on C10 equatorial	0.00
2	C1-C2-O3-C4 -108°; C2-O3-C4-C5 59°; C9-C10-O11-C12 79°; C10-O11-C12-C13 178°; O11-C12-C13-C14 130°; O3 on C4 axial; C5 on C4 equatorial; O11 on C10 equatorial	1.31
3	C1-C2-O3-C4 -107°; C2-O3-C4-C5 59°; C9-C10-O11-C12 71°; C10-O11-C12-C13 169°; O11-C12-C13-C14 -133°; O3 on C4 axial; C5 on C4 equatorial; O11 on C10 equatorial	1.38
4	C1-C2-O3-C4 -108°; C2-O3-C4-C5 58°; C9-C10-O11-C12 116°; C10-O11-C12-C13 -177°; O11-C12-C13-C14 -123°; O3 on C4 axial; C5 on C4 equatorial; O11 on C10 equatorial	3.81
5	C1-C2-O3-C4 -172°; C2-O3-C4-C5 -36°; C9-C10-O11-C12 85°; C10-O11-C12-C13 -174°; O11-C12-C13-C14 -127°; O3 on C4 axial; C5 on C4 equatorial; O11 on C10 equatorial	6.45

### CCO[C@]1(/C=C/c2cc(/C=N/O)c3c(c2)CC3)CCSCN1

conformer	shape	energy above the lowest (kJ/mol)
1	C1-C2-O3-C4 173°; C2-O3-C4-C5 -65°; O3-C4-C5-C6 145°; C5-C6-C7-C8 175°; C8-C9-C10-N11 3°; O3 on C4 axial; C5 on C4 equatorial	0.00
2	C1-C2-O3-C4 167°; C2-O3-C4-C5 -70°; O3-C4-C5-C6 -22°; C5-C6-C7-C8 -7°; C8-C9-C10-N11 -179°; O3 on C4 axial; C5 on C4 equatorial	0.16
3	C1-C2-O3-C4 -165°; C2-O3-C4-C5 73°; O3-C4-C5-C6 17°; C5-C6-C7-C8 -20°; C8-C9-C10-N11 -179°; O3 on C4 axial; C5 on C4 equatorial	4.02
4	C1-C2-O3-C4 -164°; C2-O3-C4-C5 72°; O3-C4-C5-C6 18°; C5-C6-C7-C8 8°; C8-C9-C10-N11 180°; O3 on C4 axial; C5 on C4 equatorial	4.20
5	C1-C2-O3-C4 114°; C2-O3-C4-C5 62°; O3-C4-C5-C6 21°; C5-C6-C7-C8 -21°; C8-C9-C10-N11 -180°; O3 on C4 axial; C5 on C4 equatorial	12.51

### CCO[C@]1(/C=C/c2cc(/C=N\O)c3c(c2)CC3)CCSCN1

conformer	shape	energy above the lowest (kJ/mol)
1	C1-C2-O3-C4 110°; C2-O3-C4-C5 -59°; O3-C4-C5-C6 108°; C5-C6-C7-C8 13°; C8-C9-C10-N11 -173°; O3 on C4 axial; C5 on C4 equatorial	0.00
2	C1-C2-O3-C4 -166°; C2-O3-C4-C5 -52°; O3-C4-C5-C6 -110°; C5-C6-C7-C8 -24°; C8-C9-C10-N11 163°; O3 on C4 axial; C5 on C4 equatorial	2.74
3	C1-C2-O3-C4 -165°; C2-O3-C4-C5 69°; O3-C4-C5-C6 -126°; C5-C6-C7-C8 174°; C8-C9-C10-N11 -165°; O3 on C4 axial; C5 on C4 equatorial	7.19
4	C1-C2-O3-C4 -166°; C2-O3-C4-C5 68°; O3-C4-C5-C6 -122°; C5-C6-C7-C8 -164°; C8-C9-C10-N11 1°; O3 on C4 axial; C5 on C4 equatorial	7.85
5	C1-C2-O3-C4 -166°; C2-O3-C4-C5 70°; O3-C4-C5-C6 -111°; C5-C6-C7-C8 15°; C8-C9-C10-N11 173°; O3 on C4 equatorial; C5 on C4 axial	11.35